Distorted molecules, calculated positions (Å), relaxed positions (Å), forces (kcal/mol/Å, ±0.2) and work on the way back, half of force times distance (kcal/mol). Atoms in the order of the SMILES, hydrogens last

## O=[N+]([O-])c1cc(-c2ccccc2)no1

atom x y z x0 y0 z0 Fx Fy Fz work
O1 5.058 0.393 1.141 5.054 0.356 1.113 30.2 -18.9 5.6 0.2
N2 4.094 1.089 0.995 4.070 1.057 0.966 -29.5 -32.5 -12.4 1.1
O3 4.040 2.283 1.088 4.015 2.274 1.067 -6.9 32.7 2.3 -0.1
C4 2.846 0.387 0.647 2.826 0.404 0.640 -41.2 52.6 -2.5 0.9
C5 1.579 0.957 0.461 1.601 0.929 0.428 42.1 -59.2 -8.5 1.4
C6 0.834 -0.243 0.137 0.819 -0.232 0.154 -33.2 -0.1 5.1 0.3
C7 -0.680 -0.348 -0.130 -0.612 -0.316 -0.160 65.2 64.0 6.4 3.1
C8 -1.417 0.827 -0.233 -1.390 0.839 -0.211 5.1 32.3 6.5 0.3
C9 -2.773 0.770 -0.563 -2.746 0.758 -0.507 -17.0 0.5 12.6 0.1
C10 -3.357 -0.541 -0.777 -3.331 -0.477 -0.754 9.6 77.7 -1.2 2.6
C11 -2.569 -1.659 -0.729 -2.556 -1.634 -0.705 -60.0 -2.3 -1.1 -0.4
C12 -1.290 -1.502 -0.368 -1.204 -1.557 -0.410 73.5 -120.3 0.8 6.5
N13 1.600 -1.336 0.163 1.556 -1.323 0.209 -30.5 19.1 -3.8 0.7
O14 2.855 -0.914 0.477 2.847 -0.919 0.523 27.2 -4.1 7.4 0.1
H15 1.341 1.995 0.404 1.323 1.964 0.465 -3.8 4.8 5.5 0.1
H16 -0.865 1.773 -0.007 -0.944 1.805 -0.020 -22.4 -16.7 -8.3 0.7
H17 -3.414 1.736 -0.532 -3.341 1.659 -0.545 26.5 -45.5 -6.6 2.8
H18 -4.392 -0.485 -1.007 -4.384 -0.541 -0.985 -16.7 -15.1 -4.2 0.3
H19 -3.020 -2.629 -0.861 -3.008 -2.596 -0.898 4.1 -2.3 -3.2 0.0
H20 -0.643 -2.448 -0.314 -0.598 -2.451 -0.371 -22.5 33.3 -0.4 -0.5

Sum of the work: 20.1 kcal/mol. Energy above the relaxed shape: 20.7 kcal/mol

## C=C(C)c1nccc([SiH3])n1

atom x y z x0 y0 z0 Fx Fy Fz work
C1 2.125 -2.182 0.653 2.122 -2.193 0.654 -14.0 26.5 -7.0 -0.1
C2 0.994 -1.677 0.097 1.000 -1.706 0.109 22.0 -33.7 -0.5 0.6
C3 0.071 -2.565 -0.735 0.066 -2.550 -0.704 -2.9 13.9 24.2 0.5
C4 0.648 -0.268 0.286 0.636 -0.284 0.301 -18.3 -9.8 -5.9 0.1
N5 1.454 0.486 1.029 1.468 0.489 1.022 7.0 7.3 2.4 0.1
C6 1.095 1.749 1.154 1.115 1.756 1.176 33.9 15.7 24.4 0.7
C7 -0.035 2.296 0.597 -0.051 2.284 0.628 -25.3 15.4 -3.7 0.1
C8 -0.867 1.442 -0.106 -0.853 1.417 -0.103 23.1 -29.0 0.9 0.5
Si9 -2.452 1.928 -0.910 -2.466 1.910 -0.931 -24.7 -14.0 -14.5 0.5
N10 -0.497 0.126 -0.274 -0.503 0.125 -0.265 -11.7 26.0 -0.6 0.0
H11 2.806 -1.550 1.219 2.774 -1.560 1.235 -6.3 -3.6 -2.1 0.1
H12 2.395 -3.196 0.488 2.391 -3.230 0.517 2.6 -14.6 -0.9 0.2
H13 -0.083 -2.126 -1.711 -0.053 -2.141 -1.707 0.6 -1.7 -6.8 0.0
H14 0.448 -3.588 -0.795 0.446 -3.566 -0.775 0.9 6.2 -1.7 0.1
H15 -0.915 -2.575 -0.246 -0.927 -2.570 -0.258 5.2 -2.4 -5.5 0.0
H16 1.776 2.376 1.760 1.788 2.376 1.757 -10.8 -8.6 -8.9 -0.1
H17 -0.320 3.341 0.752 -0.316 3.322 0.768 6.8 -9.4 -1.3 0.1
H18 -2.738 3.339 -0.668 -2.719 3.339 -0.659 0.5 6.6 2.8 0.0
H19 -2.348 1.700 -2.384 -2.355 1.688 -2.383 -0.1 1.2 8.7 0.0
H20 -3.587 1.088 -0.373 -3.562 1.094 -0.383 11.5 7.9 -4.2 0.2

Sum of the work: 3.4 kcal/mol. Energy above the relaxed shape: 3.5 kcal/mol